**Calculated proton affinities of CN(C)CC(O)[Si](C)(C)C (isolated molecules, 298.15 K, machine-learned potential, ±0.5 kcal/mol)**

ion formed: atom | proton affinity (kcal/mol)
C[NH+](C)CC(O)[Si](C)(C)C: N | 235.4